Geometry and vibrations, calculated (isolated molecules, Å, at the energy minimum)

C[Si](C)(C)[C@@H]1C[C@@H]2SCNC[C@@]2(/N=N/c2cnccn2)C1, C14H23N5SSi:

Frequencies (harmonic, cm-1): 22, 32, 34, 56, 68, 79, 118, 137, 149, 152, 167, 169, 179, 184, 187, 211, 215, 236, 244, 283, 302, 345, 353, 365, 376, 423, 444, 454, 473, 520, 554, 583, 614, 626, 656, 668, 674, 677, 700, 701, 724, 764, 764, 769, 785, 794, 853, 861, 863, 865, 872, 880, 911, 925, 934, 951, 962, 990, 993, 1021, 1032, 1040, 1074, 1077, 1084, 1117, 1147, 1169, 1177, 1194, 1205, 1218, 1244, 1255, 1268, 1287, 1288, 1289, 1295, 1299, 1304, 1311, 1319, 1346, 1353, 1364, 1385, 1426, 1453, 1457, 1460, 1467, 1468, 1471, 1476, 1478, 1494, 1497, 1500, 1503, 1568, 1594, 1618, 3009, 3021, 3024, 3025, 3025, 3033, 3041, 3048, 3053, 3084, 3104, 3106, 3107, 3108, 3109, 3110, 3114, 3116, 3130, 3182, 3197, 3201, 3544
Zero-point energy: 953.9 kJ/mol
Entropy at 298.15 K (vibrations below 60 cm^-1 counted as 60): 645.2 J/(mol K)
Rotational constants (GHz): 0.285, 0.236, 0.159

44
C14H23N5SSi
H 0.72 -4.11 -2.49
C 1.60 2.35 -0.55
H -2.99 -1.06 0.66
H 0.48 -0.31 3.72
C -0.95 -1.85 0.37
H -0.48 2.74 -0.98
H 2.27 4.44 -3.56
H 0.73 2.45 2.82
N 0.35 0.86 0.50
H -1.27 2.93 3.95
H 0.41 -1.17 -3.36
C -1.06 1.92 3.61
N 0.78 3.65 -2.36
C 2.06 3.84 -2.68
N 1.37 1.56 0.62
C 3.10 3.31 -1.92
H 1.43 -3.64 -0.94
H -2.91 -1.81 -2.23
H 1.82 0.41 2.83
H 1.24 -1.48 0.61
Si -0.61 -2.30 -1.42
C -2.24 -2.67 -2.26
H 1.21 -0.67 -1.87
H -1.41 1.21 4.37
H -0.35 0.02 -2.29
H -1.72 -0.61 2.68
C 0.48 -3.82 -1.46
C 0.55 2.90 -1.29
H -1.37 -2.75 0.84
C 0.31 -1.43 1.18
C 0.05 0.00 1.66
H 4.13 3.49 -2.19
C -1.97 -0.70 0.55
H -2.76 -3.50 -1.76
H -2.10 -2.95 -3.30
H 0.44 -2.07 2.06
N 0.35 1.74 3.43
N 2.87 2.57 -0.84
H -1.95 -0.01 -0.29
H -0.00 -4.67 -0.98
S -2.11 1.67 2.11
C 0.24 -0.90 -2.31
C 0.74 0.42 2.95
C -1.48 0.01 1.81

C[Si](C)(C)[C@@H]1CC[C@@H](Br)[C@@H]2CCCCC[C@H]21, C14H27BrSi:

Frequencies (harmonic, cm-1): 26, 47, 63, 87, 124, 141, 148, 162, 169, 176, 192, 206, 209, 224, 237, 262, 269, 283, 298, 331, 371, 397, 413, 448, 457, 484, 515, 533, 626, 678, 691, 698, 710, 729, 754, 768, 780, 797, 828, 856, 860, 862, 879, 888, 910, 954, 967, 988, 1000, 1020, 1042, 1044, 1092, 1096, 1116, 1133, 1139, 1141, 1149, 1175, 1180, 1228, 1238, 1246, 1264, 1285, 1287, 1289, 1295, 1300, 1309, 1325, 1330, 1351, 1368, 1373, 1376, 1379, 1385, 1394, 1398, 1402, 1408, 1459, 1461, 1463, 1471, 1473, 1480, 1486, 1491, 1493, 1494, 1497, 1510, 1520, 2972, 2988, 2995, 3004, 3011, 3017, 3024, 3024, 3025, 3025, 3029, 3037, 3043, 3058, 3070, 3071, 3076, 3081, 3090, 3096, 3100, 3103, 3104, 3105, 3108, 3115, 3117
Zero-point energy: 1009.8 kJ/mol
Entropy at 298.15 K (vibrations below 60 cm^-1 counted as 60): 584.8 J/(mol K)
Rotational constants (GHz): 0.512, 0.229, 0.172

43
C14H27BrSi
H -1.66 1.15 4.08
H -2.00 2.87 2.55
H -0.97 2.73 0.17
C -1.41 0.29 -2.56
H 1.87 -2.75 0.77
H -1.92 -0.69 2.45
H 2.18 2.03 -2.28
H 1.06 -0.27 -4.68
H 1.22 -2.53 -1.63
H 0.01 3.34 1.47
H 1.26 1.33 1.68
H 0.67 -3.95 0.32
H -1.13 -2.55 1.26
H 1.21 1.74 -0.01
H 1.12 -0.75 2.23
H -1.88 0.97 -1.85
Br 0.20 -3.42 3.15
C -0.93 -0.40 2.84
H 0.74 -1.77 -3.81
C 0.84 -0.62 -0.68
H -0.99 0.04 0.21
H -0.78 -0.98 3.74
C 1.11 1.97 -2.51
H -0.02 1.44 3.56
Si 0.45 0.23 -2.34
H -1.87 -0.69 -2.44
H -0.45 -2.30 -1.16
C 0.59 1.39 0.82
C -1.54 1.99 2.11
C -0.48 2.44 1.10
C 0.84 -2.88 0.45
C 1.20 -0.79 -3.72
H 2.27 -0.93 -3.58
C -1.00 1.08 3.21
H -2.34 1.45 1.59
H 1.92 -0.49 -0.48
C -0.08 -2.35 1.52
C 0.06 -0.02 0.50
H 0.99 2.30 -3.55
C 0.58 -2.12 -0.85
H -1.65 0.65 -3.57
C 0.11 -0.86 1.81
H 0.59 2.68 -1.88

C[Si](C)(C)[C@@H]1CC[C@H](Br)[C@@H]2CCCCC[C@@H]21, C14H27BrSi:

Frequencies (harmonic, cm-1): 36, 49, 75, 96, 117, 131, 145, 150, 171, 174, 177, 184, 206, 216, 228, 254, 263, 302, 309, 325, 365, 379, 392, 454, 489, 513, 538, 604, 625, 677, 685, 696, 698, 729, 743, 764, 786, 806, 836, 848, 858, 860, 873, 890, 902, 940, 961, 968, 977, 997, 1030, 1061, 1069, 1089, 1110, 1116, 1134, 1151, 1169, 1196, 1210, 1227, 1238, 1255, 1260, 1286, 1288, 1293, 1296, 1300, 1318, 1327, 1339, 1345, 1358, 1378, 1380, 1380, 1387, 1397, 1401, 1405, 1415, 1458, 1460, 1460, 1470, 1472, 1477, 1482, 1488, 1492, 1492, 1498, 1501, 1510, 2941, 2962, 3007, 3010, 3013, 3015, 3022, 3024, 3025, 3026, 3027, 3029, 3052, 3062, 3066, 3069, 3070, 3078, 3090, 3096, 3101, 3103, 3104, 3106, 3108, 3115, 3118
Zero-point energy: 1009.4 kJ/mol
Entropy at 298.15 K (vibrations below 60 cm^-1 counted as 60): 584.4 J/(mol K)
Rotational constants (GHz): 0.482, 0.275, 0.214

43
C14H27BrSi
H -1.64 -1.21 -3.45
C -0.74 -1.04 -0.71
C -1.64 2.23 -0.41
H -0.95 2.24 -3.15
C -0.56 -1.17 -3.28
H -0.53 -2.55 2.16
H 0.84 -1.95 -1.84
H 0.27 2.23 -1.20
H 0.55 -2.55 3.55
C 0.01 -1.91 2.85
C -0.11 0.28 -3.45
H -0.68 -2.82 -1.92
C 0.05 0.26 -0.48
C -0.83 1.19 1.72
Br -3.40 1.32 -0.45
H -1.66 0.47 1.74
H -2.12 2.93 1.55
C 2.21 0.11 3.34
C -0.96 1.27 -2.65
H -0.58 1.40 2.77
H -0.62 -1.69 0.17
H -0.10 -1.78 -4.06
H -1.99 0.92 -2.68
H 2.96 0.77 2.91
H 1.56 0.71 3.98
H 2.99 -2.42 1.54
C -0.54 1.49 -1.19
H 1.13 1.39 0.96
H -1.81 -0.85 -0.79
H 1.03 0.10 -0.96
H 2.72 -0.62 3.98
C -0.25 -1.81 -1.93
C -1.28 2.47 1.04
H 3.09 -1.09 0.40
H -0.73 -1.34 3.43
C 2.40 -1.74 0.93
H -0.20 0.53 -4.51
H 1.87 -2.34 0.19
C 0.37 0.59 0.99
Si 1.22 -0.76 2.00
H -1.87 3.16 -0.92
H -0.45 3.19 1.05
H 0.95 0.38 -3.21

C[Si](C)(C)[C@@H]1CC[C@H](C#N)O1, C8H15NOSi:

Frequencies (harmonic, cm-1): 29, 49, 100, 116, 140, 156, 159, 166, 187, 195, 205, 222, 278, 294, 341, 472, 518, 571, 630, 678, 690, 704, 711, 748, 764, 783, 843, 864, 865, 868, 897, 938, 961, 974, 1032, 1081, 1091, 1182, 1209, 1279, 1288, 1291, 1298, 1301, 1311, 1338, 1357, 1370, 1457, 1459, 1461, 1469, 1471, 1477, 1489, 1503, 2284, 2988, 3026, 3030, 3031, 3052, 3072, 3091, 3108, 3109, 3110, 3112, 3120, 3121, 3123, 3139
Zero-point energy: 567.3 kJ/mol
Entropy at 298.15 K (vibrations below 60 cm^-1 counted as 60): 487.9 J/(mol K)
Rotational constants (GHz): 1.496, 0.658, 0.600

26
C8H15NOSi
H -0.84 -2.33 -1.91
H -1.32 3.24 0.39
H -1.55 -0.74 -1.64
C 1.74 -2.14 0.19
H -1.47 -1.91 -0.32
H -1.77 1.73 2.61
H 1.10 0.52 -2.75
H 1.20 -2.50 1.07
C -1.26 2.16 0.53
Si 0.74 -0.86 -0.73
C -0.90 1.75 1.95
H 2.70 -1.74 0.52
H -1.05 -0.36 1.57
C 0.52 0.63 0.42
H 0.38 0.06 2.52
O -0.24 1.65 -0.30
H 1.94 -3.01 -0.44
C -0.94 -1.52 -1.19
C 1.66 -0.27 -2.25
H -0.17 2.45 2.34
N -3.58 1.11 -0.17
H 1.48 1.07 0.68
C -2.57 1.59 0.13
H 2.65 0.12 -1.99
C -0.27 0.39 1.71
H 1.80 -1.09 -2.96

C[Si](C)(C)[C@@H]1CC[C@@H](/C=C/[C@H]2N[C@@H]2C(F)F)C1, C13H23F2NSi:

Frequencies (harmonic, cm-1): 14, 22, 38, 50, 61, 80, 98, 124, 143, 149, 156, 164, 169, 175, 198, 210, 216, 236, 256, 302, 327, 355, 386, 415, 468, 507, 540, 543, 593, 610, 632, 676, 696, 700, 706, 762, 764, 833, 845, 857, 861, 871, 875, 902, 927, 935, 942, 973, 978, 987, 1011, 1042, 1064, 1076, 1096, 1108, 1111, 1137, 1141, 1154, 1169, 1224, 1233, 1251, 1257, 1268, 1283, 1287, 1288, 1289, 1295, 1298, 1314, 1325, 1336, 1338, 1350, 1371, 1384, 1427, 1458, 1460, 1460, 1470, 1471, 1477, 1491, 1502, 1511, 1517, 1723, 3015, 3017, 3024, 3025, 3025, 3026, 3030, 3036, 3073, 3095, 3100, 3105, 3107, 3108, 3108, 3109, 3109, 3110, 3119, 3125, 3152, 3164, 3514
Zero-point energy: 891.8 kJ/mol
Entropy at 298.15 K (vibrations below 60 cm^-1 counted as 60): 624.1 J/(mol K)
Rotational constants (GHz): 1.131, 0.113, 0.109

40
C13H23F2NSi
C 3.17 2.50 -0.11
H -3.56 -4.15 -0.31
H -2.83 -0.80 -2.86
C 4.98 4.05 0.84
N 3.07 3.84 -0.71
F 5.12 5.38 1.08
C 0.74 -1.54 1.16
Si -2.90 -1.78 -0.58
C 1.94 1.77 0.25
C -0.21 -0.85 -0.92
H 5.58 3.81 -0.04
H 2.53 -0.08 -0.53
H -3.10 -2.54 -2.93
H -1.29 -1.83 1.76
H 2.91 4.00 1.48
F 5.50 3.40 1.91
H -0.52 -3.34 1.30
H 2.10 4.14 -0.71
H -3.57 -3.33 1.25
H -2.85 0.67 -0.10
C -3.36 -1.63 -2.38
H 0.54 -1.19 -1.65
C -1.05 -2.05 -0.41
H 1.17 2.34 0.75
C -3.37 -0.20 0.31
H 1.54 -2.14 0.70
C 1.74 0.48 -0.02
H -3.14 -0.25 1.38
H -0.18 0.37 0.86
H 3.97 1.90 -0.54
H -0.80 -0.07 -1.42
H -0.80 -2.94 -1.00
H -4.43 -1.45 -2.51
C -0.59 -2.28 1.05
H -4.90 -3.09 0.11
H -4.44 -0.01 0.22
C -3.82 -3.22 0.19
C 0.51 -0.29 0.31
H 1.04 -1.32 2.18
C 3.55 3.70 0.66

C[Si](C)(C)[C@@H]1CC[C@@H](/C=C/[C@H]2N[C@H]2C(F)F)C1, C13H23F2NSi:

Frequencies (harmonic, cm-1): 12, 21, 42, 52, 58, 77, 100, 125, 141, 151, 158, 164, 168, 187, 200, 208, 224, 238, 254, 287, 325, 373, 404, 455, 470, 511, 536, 591, 618, 626, 675, 685, 698, 700, 711, 762, 764, 817, 843, 854, 858, 861, 874, 893, 908, 940, 941, 944, 973, 1002, 1009, 1020, 1032, 1059, 1085, 1104, 1105, 1120, 1146, 1157, 1182, 1199, 1246, 1247, 1251, 1260, 1282, 1286, 1288, 1294, 1299, 1310, 1316, 1328, 1342, 1350, 1353, 1380, 1397, 1439, 1458, 1460, 1460, 1470, 1471, 1477, 1493, 1503, 1513, 1514, 1719, 2988, 3018, 3024, 3026, 3026, 3026, 3029, 3035, 3075, 3090, 3096, 3106, 3108, 3108, 3109, 3110, 3110, 3133, 3136, 3147, 3164, 3167, 3542
Zero-point energy: 892.9 kJ/mol
Entropy at 298.15 K (vibrations below 60 cm^-1 counted as 60): 621.1 J/(mol K)
Rotational constants (GHz): 0.946, 0.135, 0.134

40
C13H23F2NSi
C 1.12 -0.04 -0.11
F -4.38 4.06 -1.81
C -0.66 1.76 -0.12
C 3.47 -2.47 -1.21
H -0.55 -2.26 1.10
H 4.27 -2.27 -0.49
C -3.69 3.52 -0.77
H -1.10 4.75 1.18
C -0.35 0.32 0.16
H 1.75 0.78 0.23
H 3.77 -3.32 -1.82
H 1.30 -0.16 -1.18
H 3.38 -1.60 -1.86
H -0.44 -3.37 -1.08
H 2.23 -1.12 1.40
C 1.39 -1.32 0.73
H 2.31 -5.19 0.22
H -0.43 2.12 -1.12
C -1.19 2.62 0.75
C 0.51 -3.14 -1.57
H -3.24 2.59 -1.10
N -1.40 4.46 -0.96
Si 1.86 -2.81 -0.31
C -1.46 4.04 0.44
F -4.60 3.24 0.20
H -1.02 5.40 -1.04
H 2.85 -4.14 1.53
C 0.11 -1.54 1.57
C -0.57 -0.17 1.59
H -0.97 -0.29 -0.50
H -3.12 5.45 0.01
H -1.63 -0.22 1.87
H -1.44 2.30 1.76
H 0.77 -3.98 -2.20
C 2.06 -4.30 0.80
H -0.06 0.50 2.29
C -2.69 4.50 -0.26
H 1.13 -4.51 1.34
H 0.35 -2.27 -2.22
H 0.34 -1.91 2.57